**Tautomeric equilibria, computed (isolated molecules, 298.15 K, ±0.6 kcal/mol)**

tautomer A	tautomer B	ΔH (A to B) (kcal/mol)	ΔG (A to B) (kcal/mol)
COC(O)=C1CCC(S)CC1C	COC(=O)C1CCC(S)CC1C	-29.9	-29.4
COC1CCC(=C(N)O)C(SC)C1	COC1CCC(C(N)=O)C(SC)C1	-24.9	-25.5
COC1CCC(C(=N)O)C(SC)C1	COC1CCC(C(N)=O)C(SC)C1	-15.4	-15.8
COC1CCC(NC(C)=O)C(=CO)C1	COC1CCC(NC(C)=O)C(C=O)C1	-10.7	-9.8
COC1CCC(N=C(C)O)C(C=O)C1	COC1CCC(NC(C)=O)C(C=O)C1	-14.4	-14.3
C=C(O)NC1CCC(OC)CC1=CO	COC1CCC(NC(C)=O)C(C=O)C1	-35.3	-35.5
C=C(O)NC1CCC(OC)CC1C=O	COC1CCC(NC(C)=O)C(C=O)C1	-27.2	-26.8
COC1CCC(N=C(C)O)CC1S	COC1CCC(NC(C)=O)CC1S	-14.8	-15.8
C=C(O)NC1CCC(OC)C(S)C1	COC1CCC(NC(C)=O)CC1S	-25.3	-26.7
COC1CCC(O)CC1N=C(C)O	COC1CCC(O)CC1NC(C)=O	-12.4	-13.5
C=C(O)NC1CC(O)CCC1OC	COC1CCC(O)CC1NC(C)=O	-26.4	-26.9
COC1CCC(S(C)(=O)=O)C(=[N+]([O-])O)C1	COC1CCC(S(C)(=O)=O)C([N+](=O)[O-])C1	-11.0	-10.7
COC1CCC(S)C(N=C(C)O)C1	COC1CCC(S)C(NC(C)=O)C1	-14.6	-15.4
C=C(O)NC1CC(OC)CCC1S	COC1CCC(S)C(NC(C)=O)C1	-26.9	-27.9
COC1CCC(S)C(=[N+]([O-])O)C1	COC1CCC(S)C([N+](=O)[O-])C1	-12.4	-12.1